**Isomers (computed, isolated molecules, 298.15 K)**

**C12H13F3 (±0.03 eV)**

isomer: ΔH relative to the lowest isomer listed (eV)
- FC(F)(F)C/C=C/CCc1ccccc1: 0.064
- CC/C=C/Cc1ccc(C(F)(F)F)cc1: 0.157
- CC/C(C)=C/c1ccc(C(F)(F)F)cc1: 0.008
- C=CCCCc1ccc(C(F)(F)F)cc1: 0.213
- C=C(C)CCc1ccc(C(F)(F)F)cc1: 0.095
- CC(C)/C=C/c1ccc(C(F)(F)F)cc1: 0.000

**C6H4F2N2O2 (±0.02 eV)**

- C#C[C@H](O)c1nc(C(F)F)no1: 3.610
- O=[N+]([O-])c1ccc(C(F)F)nc1: 3.092
- COc1noc(C#CC(F)F)n1: 3.813
- O=C(O)c1nccc(C(F)F)n1: 0.000

**C15H27N3O (±0.013 eV)**

- C#C[C@H]1CC[C@H](NN)[C@@]2(C)[C@@H](OCC)CC[C@]12CN: 0.212
- C#C[C@H]1CC[C@@H](NN)[C@]2(C)[C@H](OCC)CC[C@]12CN: 0.000
- C#C[C@H]1CC[C@H](NN)[C@]2(C)[C@@H](OCC)CC[C@]12CN: 0.082
- C#C[C@H]1CC[C@H](NN)[C@]2(C)[C@H](OCC)CC[C@@]12CN: 0.358

**C17H20O4S3 (±0.015 eV)**

- C#C/C(=C/c1ccccc1S(C)(=O)=O)[C@]1(S(C)(=O)=O)CC[C@@H](C)S1: 0.182
- C#C/C(=C/c1ccccc1S(C)(=O)=O)[C@]1(S(C)(=O)=O)CC[C@H](C)S1: 0.178
- C#C/C(=C\c1ccccc1S(C)(=O)=O)[C@]1(S(C)(=O)=O)CC[C@H](C)S1: 0.001
- C#C/C(=C\c1ccccc1S(C)(=O)=O)[C@]1(S(C)(=O)=O)CC[C@@H](C)S1: 0.000

**C11H13NOS (±0.01 eV)**

- O=C(CC1CCC1)/N=C\c1cccs1: 0.126
- O=C(CC1CCC1)/N=C/c1cccs1: 0.000

**C15H23N3O (±0.013 eV)**

- c1cc(NCN2CCC[C@H]3OCC[C@@H]3CC2)ccn1: 0.011
- c1cc(NCN2CCC[C@H]3OCC[C@H]3CC2)ccn1: 0.000

**C4H9NS2 (±0.007 eV)**

- CSC/N=C/CS: 0.000
- CSC/N=C\CS: 0.120

**C4H6F2O2 (±0.008 eV)**

- OC[C@H]1O[C@H]1C(F)F: 0.069
- OC[C@H]1O[C@@H]1C(F)F: 0.000